# Electron affinities of radicals (computed, isolated molecules, 298.15 K, machine-learned potential, ±0.5 kcal/mol)

radical: anion, electron affinity (kcal/mol)
- C#CN([N]C)C1(F)CC1: C#CN([N-]C)C1(F)CC1, 18.6
- Cc1cccc(NC(=O)[CH]N)c1: Cc1cccc(NC(=O)[CH-]N)c1, 29.6
- NC(=O)[CH]C#CCC=O: NC(=O)[CH-]C#CCC=O, 47.4
- COC(=O)c1cocc1[O]: COC(=O)c1cocc1[O-], 50.3
- COC(=O)c1cccc(-c2ccccc2)c1[NH]: COC(=O)c1cccc(-c2ccccc2)c1[NH-], 53.3
- [C]#CN(NC)C1(F)CC1: [C-]#CN(NC)C1(F)CC1, 56.1
- NC(=O)CC#C[CH]C=O: NC(=O)CC#C[CH-]C=O, 60.2
- [CH2]S(=O)(=O)c1cc[nH]c(=O)c1: [CH2-]S(=O)(=O)c1cc[nH]c(=O)c1, 63.8
- Cc1cccc([N]C(=O)CN)c1: Cc1cccc([N-]C(=O)CN)c1, 63.9
- [CH2]S(=O)(=O)CC(=O)C(=O)CCC=C: C=CCCC(=O)C(=O)CS([CH2-])(=O)=O, 65.7
- [CH2]C(=O)CS(=O)(=O)NCc1ccccc1: [CH2-]C(=O)CS(=O)(=O)NCc1ccccc1, 66.0
- C=CC[CH]C(=O)C(=O)CS(C)(=O)=O: C=CC[CH-]C(=O)C(=O)CS(C)(=O)=O, 66.4
- CC(=O)[CH]S(=O)(=O)NCc1ccccc1: CC(=O)[CH-]S(=O)(=O)NCc1ccccc1, 72.4
- [NH]C(=O)CC#CCC=O: [NH-]C(=O)CC#CCC=O, 73.8
- CS(=O)(=O)C1=CC(=O)[N]C=C1: CS(=O)(=O)c1cc[n-]c(=O)c1, 78.0
- CC(=O)CS(=O)(=O)[N]Cc1ccccc1: CC(=O)CS(=O)(=O)[N-]Cc1ccccc1, 80.1
- C=CCCC(=O)C(=O)[CH]S(C)(=O)=O: C=CCCC(=O)C(=O)[CH-]S(C)(=O)=O, 84.0